A distorted molecule: calculated positions (Å) and forces (kcal/mol/Å, ±0.2); atoms in the order of the SMILES, hydrogens last

C[Si](C)(C)c1cccc(CCO)c1

Energy above the relaxed shape: 113.7 kcal/mol

atom,x (Å),y (Å),z (Å),Fx (kcal/mol/Å),Fy (kcal/mol/Å),Fz (kcal/mol/Å)
C1,-1.222,2.224,1.392,14.4,68.8,-18.9
Si2,-1.106,0.481,1.721,-40.8,-18.2,21.0
C3,-2.820,-0.187,1.505,-33.5,-18.0,56.6
C4,-0.702,0.293,3.453,34.5,-17.3,117.1
C5,0.117,-0.436,0.706,-184.9,144.1,-132.4
C6,1.079,-1.141,1.047,192.2,-105.0,199.4
C7,2.103,-1.728,0.367,-106.3,55.0,-143.7
C8,1.873,-1.625,-1.201,67.5,-43.1,192.7
C9,0.843,-1.005,-1.666,-93.4,106.4,76.0
C10,0.692,-0.735,-3.040,-30.0,-61.3,-90.3
C11,1.511,0.390,-3.610,23.6,-3.7,70.0
O12,1.164,1.621,-3.008,-12.7,24.6,35.2
C13,-0.063,-0.250,-0.670,-23.1,-6.0,-83.0
H14,-0.319,2.795,1.591,18.9,-8.5,-1.6
H15,-1.397,2.438,0.341,-5.5,-0.8,-6.7
H16,-1.881,2.901,1.942,-16.7,-19.8,3.0
H17,-2.903,-1.262,1.755,8.7,6.7,3.2
H18,-3.132,-0.189,0.513,-17.1,10.1,-44.1
H19,-3.661,0.282,2.173,40.1,-9.7,-29.3
H20,-0.568,-0.821,3.813,-6.4,44.5,-19.0
H21,-1.374,0.762,4.334,26.1,-20.0,-54.9
H22,0.333,0.764,3.669,-31.8,-15.7,-7.7
H23,1.186,-1.063,2.252,5.8,-24.1,-56.8
H24,2.741,-2.341,0.820,66.6,-48.4,32.0
H25,2.647,-2.098,-1.648,42.5,-29.2,-54.9
H26,-0.378,-0.649,-3.215,-2.7,11.7,-11.5
H27,0.943,-1.752,-3.534,-2.2,38.6,2.1
H28,2.557,0.140,-3.361,-1.9,3.3,-3.4
H29,1.473,0.539,-4.642,-12.3,1.7,-36.6
H30,1.024,1.621,-2.003,12.9,-17.4,-53.9
H31,-1.014,0.442,-1.204,67.2,-49.3,40.1